Calculated effects of one substituent (isolated molecules, 298.15 K, from a machine-learned potential, ±0.02 eV):

**Bond dissociation enthalpy**

substituent,molecule,product,bond dissociation enthalpy (eV)
2-thienyl,CC#CCC(=O)SCc1cccs1,CC#CCC(=O)[S] + [CH2]c1cccs1,2.632
4-chlorophenyl,CC#CCC(=O)SCc1ccc(Cl)cc1,CC#CCC(=O)[S] + [CH2]c1ccc(Cl)cc1,2.791
amino,CC#CCC(=O)SCN,CC#CCC(=O)[S] + [CH2]N,3.060
H,CC#CCC(=O)SC,CC#CCC(=O)[S] + [CH3],3.254
2-oxopropyl,CC#CCC(=O)SCCC(C)=O,CC#CCC(=O)[S] + [CH2]CC(C)=O,3.292
difluoromethyl,CC#CCC(=O)SCC(F)F,CC#CCC(=O)[S] + [CH2]C(F)F,3.303
hydroxymethyl,CC#CCC(=O)SCCO,CC#CCC(=O)[S] + [CH2]CO,3.330

substituent,molecule,product,bond dissociation enthalpy (eV)
bromo,CC(=O)COc1cccc(Br)c1,CC(=O)C[O] + Brc1c[c]ccc1,4.375
ethynyl,C#Cc1cccc(OCC(C)=O)c1,C#Cc1c[c]ccc1 + CC(=O)C[O],4.380
acetyl,CC(=O)COc1cccc(C(C)=O)c1,CC(=O)C[O] + CC(=O)c1c[c]ccc1,4.382
carboxy,CC(=O)COc1cccc(C(=O)O)c1,CC(=O)C[O] + O=C(O)c1c[c]ccc1,4.382
nitro,CC(=O)COc1cccc([N+](=O)[O-])c1,CC(=O)C[O] + O=[N+]([O-])c1c[c]ccc1,4.383
methylsulfonyl,CC(=O)COc1cccc(S(C)(=O)=O)c1,CC(=O)C[O] + CS(=O)(=O)c1c[c]ccc1,4.385
fluoro,CC(=O)COc1cccc(F)c1,CC(=O)C[O] + Fc1c[c]ccc1,4.385
cyano,CC(=O)COc1cccc(C#N)c1,CC(=O)C[O] + N#Cc1c[c]ccc1,4.385
aminomethyl,CC(=O)COc1cccc(CN)c1,CC(=O)C[O] + NCc1c[c]ccc1,4.386
methoxycarbonyl,COC(=O)c1cccc(OCC(C)=O)c1,COC(=O)c1c[c]ccc1 + CC(=O)C[O],4.390
ethyl,CCc1cccc(OCC(C)=O)c1,CCc1c[c]ccc1 + CC(=O)C[O],4.391
methoxy,COc1cccc(OCC(C)=O)c1,COc1c[c]ccc1 + CC(=O)C[O],4.391
acetamido,CC(=O)COc1cccc(NC(C)=O)c1,CC(=O)C[O] + CC(=O)Nc1c[c]ccc1,4.392
acetoxy,CC(=O)COc1cccc(OC(C)=O)c1,CC(=O)C[O] + CC(=O)Oc1c[c]ccc1,4.392
amino,CC(=O)COc1cccc(N)c1,CC(=O)C[O] + Nc1c[c]ccc1,4.396
vinyl,C=Cc1cccc(OCC(C)=O)c1,C=Cc1c[c]ccc1 + CC(=O)C[O],4.399
carbamoyl,CC(=O)COc1cccc(C(N)=O)c1,CC(=O)C[O] + NC(=O)c1c[c]ccc1,4.400
isopropyl,CC(=O)COc1cccc(C(C)C)c1,CC(=O)C[O] + CC(C)c1c[c]ccc1,4.400
dimethylamino,CC(=O)COc1cccc(N(C)C)c1,CC(=O)C[O] + CN(C)c1c[c]ccc1,4.404
benzyl,CC(=O)COc1cccc(Cc2ccccc2)c1,CC(=O)C[O] + [c]1cccc(Cc2ccccc2)c1,4.423

**Oxime formation with NO**

substituent,molecule,product,reaction enthalpy (eV)
ethynyl,C#CC(=O)CC(=C)C,C#CC(CC(=C)C)=NO + O,-0.594
H,C=C(C)CC=O,C=C(C)CC=NO + O,-0.576
vinyl,C=CC(=O)CC(=C)C,C=CC(CC(=C)C)=NO + O,-0.560
fluoromethyl,C=C(C)CC(=O)CF,C=C(C)CC(CF)=NO + O,-0.531
4-nitrophenyl,C=C(C)CC(=O)c1ccc([N+](=O)[O-])cc1,C=C(C)CC(=NO)c1ccc([N+](=O)[O-])cc1 + O,-0.518
cyclobutyl,C=C(C)CC(=O)C1CCC1,C=C(C)CC(=NO)C1CCC1 + O,-0.451
cyclopropyl,C=C(C)CC(=O)C1CC1,C=C(C)CC(=NO)C1CC1 + O,-0.351